Bond lengths and angles of CS(=O)(=O)/C=N\OC(=O)CCN, computed (gas phase, atoms numbered as in the SMILES, hydrogens last)

bond	length (Å)
C1-S2	1.761
S2=O3	1.431
S2=O4	1.433
S2-C5	1.794
C5=N6	1.271
N6-O7	1.399
O7-C8	1.391
C8=O9	1.189
C8-C10	1.502
C10-C11	1.531
C11-N12	1.459

angle	value (degrees)
C1-S2-O3	108.6
C1-S2-O4	109.0
C1-S2-C5	105.9
O3-S2-O4	120.4
O3-S2-C5	104.2
O4-S2-C5	107.7
S2-C5-N6	128.4
C5-N6-O7	110.6
N6-O7-C8	112.5
O7-C8-O9	123.5
O7-C8-C10	108.8
O9-C8-C10	127.6
C8-C10-C11	113.4
C10-C11-N12	112.0